Computed tautomeric equilibria (isolated molecules, 298.15 K, ±1.4 kJ/mol)

tautomer A: tautomer B, ΔH (A to B) (kJ/mol), ΔG (A to B) (kJ/mol), B at equilibrium (%)
NN=C1CC=CS1: NNc1cccs1, -5, -3, 78
CCC=C(N)CC: CCCC(=N)CC, -13, -14, >99
CC=C(N)CCC: CCCC(=N)CC, -11, -9, 97